A relaxed molecule: calculated positions (Å); atoms in no particular order

atom x y z
H1 -0.927 -1.125 0.837
H2 0.847 -1.632 4.104
C3 1.170 -0.474 2.183
C4 -1.234 0.908 -2.222
H5 -0.931 -1.598 -0.890
C6 0.992 -1.096 3.200
H7 -0.171 1.134 -2.269
C8 -0.643 -0.831 -0.174
O9 -1.233 1.768 0.267
S10 1.707 -0.865 -1.558
C11 0.809 -0.505 -0.254
H12 0.830 1.203 0.979
H13 2.427 0.447 0.764
H14 -1.818 1.764 -2.550
H15 -1.470 0.033 -2.823
C16 1.371 0.251 0.929
S17 -1.726 0.616 -0.524

Bonds of each atom but hydrogen, with their lengths:
C3: C6 1.205, C16 1.462
C4: H7 1.088, H14 1.087, H15 1.087, S17 1.792
C6: H2 1.061, C3 1.205
C8: H1 1.091, H5 1.088, C11 1.490, S17 1.841
O9: S17 1.482
S10: C11 1.624
C11: C8 1.490, S10 1.624, C16 1.512
C16: C3 1.462, C11 1.512, H12 1.096, H13 1.087
S17: C4 1.792, C8 1.841, O9 1.482

Double bonds: O9=S17, S10=C11
Triple bond: C3#C6

SMILES: C#CCC(=S)C[S@](C)=O

Atoms in the order of the SMILES: C6, C3, C16, C11, S10, C8, S17, C4, O9